## Computed enthalpies of isomers (isolated molecules, 298.15 K)

### C15H19NO2 (±1.2 kJ/mol)

isomer	ΔH relative to the lowest isomer listed (kJ/mol)
C=C[C@H](C[C@H](C=C)C(N)=O)c1ccc(OC)cc1	1
C=C[C@@H](C[C@H](C=C)c1ccc(OC)cc1)C(N)=O	0

### C10H17NO2 (±2 kJ/mol)

isomer	ΔH relative to the lowest isomer listed (kJ/mol)
C=C[C@H](C[C@H](C=C)C(C)C)[N+](=O)[O-]	268
C=C[C@@H](OC(=O)CC(=C)C)N(C)C	34
C=C[C@@H](CN)OC(=O)CC1CCC1	33
C=C[C@@H](OC(=O)CCN)C1CCC1	29
C=C[C@@H](CN)C[C@@H](C=C)OC(C)=O	11
C=C[C@@H](CO)C[C@@H](C=C)NC(C)=O	0

### C16H23NO3S (±1.3 kJ/mol)

isomer	ΔH relative to the lowest isomer listed (kJ/mol)
COc1ccc(CO[C@@H]2CSCCC[C@@H]3NCO[C@@H]32)cc1	10
COc1ccc(CO[C@@H]2CSCCC[C@H]3NCO[C@H]32)cc1	8
COc1ccc(CO[C@@H]2CSCCC[C@H]3NCO[C@@H]32)cc1	7
COc1ccc(CO[C@@H]2CSCCC[C@@H]3NCO[C@H]32)cc1	0

### C7H11NO3 (±0.9 kJ/mol)

isomer	ΔH relative to the lowest isomer listed (kJ/mol)
O=C(CCO)O/N=C\C1CC1	1
O=C(CCO)O/N=C/C1CC1	0